Bond strengths, calculated (gas phase, 298.15 K, ±0.5 kcal/mol)

**CC(=O)NCC=NCC#N**

bond: radicals formed | bond dissociation enthalpy (kcal/mol)
- N-H: CC(=O)[N]CC=NCC#N + hydrogen atom ([H]) | 109.1
- C-C: [CH2]N=CCNC(C)=O + [C]#N | 105.5
- C-H: CC(=O)NC[C]=NCC#N + hydrogen atom ([H]) | 99.9
- C-H: [CH2]C(=O)NCC=NCC#N + hydrogen atom ([H]) | 98.5
- C-N: acetyl radical (C[C]=O) + N#CCN=CC[NH] | 97.8
- C-C: methyl radical ([CH3]) + N#CCN=CCN[C]=O | 89.4
- C-C: [CH2]NC(C)=O + [CH]=NCC#N | 86.5
- C-N: CC([NH])=O + [CH2]C=NCC#N | 86.0
- C-H: CC(=O)NCC=N[CH]C#N + hydrogen atom ([H]) | 84.9
- C-H: CC(=O)N[CH]C=NCC#N + hydrogen atom ([H]) | 78.7
- C-N: CC(=O)NCC=[N] + [CH2]C#N | 67.0

**CC(=O)NCC=NCC(C)C**

- N-H: CC(=O)[N]CC=NCC(C)C + hydrogen atom ([H]) | 111.2
- C-H: [CH2]C(C)CN=CCNC(C)=O + hydrogen atom ([H]) | 101.9
- C-H: CC(=O)NC[C]=NCC(C)C + hydrogen atom ([H]) | 98.9
- C-H: [CH2]C(=O)NCC=NCC(C)C + hydrogen atom ([H]) | 98.4
- C-N: acetyl radical (C[C]=O) + CC(C)CN=CC[NH] | 98.3
- C-H: C[C](C)CN=CCNC(C)=O + hydrogen atom ([H]) | 98.1
- C-C: C[CH]CN=CCNC(C)=O + methyl radical ([CH3]) | 89.6
- C-H: CC(=O)NCC=N[CH]C(C)C + hydrogen atom ([H]) | 89.6
- C-C: methyl radical ([CH3]) + CC(C)CN=CCN[C]=O | 88.7
- C-N: CC([NH])=O + [CH2]C=NCC(C)C | 86.4
- C-C: [CH2]NC(C)=O + [CH]=NCC(C)C | 85.7
- C-H: CC(=O)N[CH]C=NCC(C)C + hydrogen atom ([H]) | 79.6
- C-N: CC(=O)NCC=[N] + [CH2]C(C)C | 79.0
- C-C: [CH2]N=CCNC(C)=O + isopropyl radical (C[CH]C) | 78.0

**CC(=O)NCC=NCC(F)(F)F**

- C-F: CC(=O)NCC=NC[C](F)F + fluorine atom ([F]) | 127.4
- N-H: CC(=O)[N]CC=NCC(F)(F)F + hydrogen atom ([H]) | 111.1
- C-H: CC(=O)NC[C]=NCC(F)(F)F + hydrogen atom ([H]) | 99.8
- C-H: [CH2]C(=O)NCC=NCC(F)(F)F + hydrogen atom ([H]) | 98.5
- C-N: acetyl radical (C[C]=O) + [NH]CC=NCC(F)(F)F | 97.9
- C-H: CC(=O)NCC=N[CH]C(F)(F)F + hydrogen atom ([H]) | 92.8
- C-C: methyl radical ([CH3]) + O=[C]NCC=NCC(F)(F)F | 89.3
- C-C: [CH2]N=CCNC(C)=O + F[C](F)F | 87.8
- C-C: [CH2]NC(C)=O + [CH]=NCC(F)(F)F | 86.6
- C-N: CC([NH])=O + [CH2]C=NCC(F)(F)F | 86.2
- C-H: CC(=O)N[CH]C=NCC(F)(F)F + hydrogen atom ([H]) | 78.9
- C-N: CC(=O)NCC=[N] + [CH2]C(F)(F)F | 78.5

**CC(=O)NCC=NCC(N)=O**

- N-H: CC(=O)NCC=NCC([NH])=O + hydrogen atom ([H]) | 115.9
- N-H: CC(=O)[N]CC=NCC(N)=O + hydrogen atom ([H]) | 109.5
- C-N: CC(=O)NCC=NC[C]=O + amino radical ([NH2]) | 101.3
- C-H: [CH2]C(=O)NCC=NCC(N)=O + hydrogen atom ([H]) | 98.5
- C-N: acetyl radical (C[C]=O) + [NH]CC=NCC(N)=O | 97.4
- C-H: CC(=O)NC[C]=NCC(N)=O + hydrogen atom ([H]) | 96.4
- C-C: methyl radical ([CH3]) + NC(=O)CN=CCN[C]=O | 89.0
- C-C: [CH2]NC(C)=O + [CH]=NCC(N)=O | 85.9
- C-H: CC(=O)NCC=N[CH]C(N)=O + hydrogen atom ([H]) | 84.9
- C-N: CC([NH])=O + [CH2]C=NCC(N)=O | 84.8
- C-H: CC(=O)N[CH]C=NCC(N)=O + hydrogen atom ([H]) | 79.0
- C-C: [CH2]N=CCNC(C)=O + N[C]=O | 76.7
- C-N: CC(=O)NCC=[N] + [CH2]C(N)=O | 75.0

**CC(=O)NCC=NCC1CC1**

- N-H: CC(=O)[N]CC=NCC1CC1 + hydrogen atom ([H]) | 111.0
- C-H: CC(=O)NCC=NCC1[CH]C1 + hydrogen atom ([H]) | 108.9
- C-H: CC(=O)NCC=NC[C]1CC1 + hydrogen atom ([H]) | 107.5
- C-H: CC(=O)NC[C]=NCC1CC1 + hydrogen atom ([H]) | 98.9
- C-H: [CH2]C(=O)NCC=NCC1CC1 + hydrogen atom ([H]) | 98.4
- C-N: acetyl radical (C[C]=O) + [NH]CC=NCC1CC1 | 98.0
- C-C: methyl radical ([CH3]) + O=[C]NCC=NCC1CC1 | 88.7
- C-C: [CH2]N=CCNC(C)=O + [CH]1CC1 | 88.1
- C-N: CC([NH])=O + [CH2]C=NCC1CC1 | 86.7
- C-C: [CH2]NC(C)=O + [CH]=NCC1CC1 | 85.7
- C-H: CC(=O)NCC=N[CH]C1CC1 + hydrogen atom ([H]) | 84.3
- C-H: CC(=O)N[CH]C=NCC1CC1 + hydrogen atom ([H]) | 79.8
- C-N: CC(=O)NCC=[N] + [CH2]C1CC1 | 75.5

**CC(=O)NCC=NCCN**

- N-H: CC(=O)[N]CC=NCCN + hydrogen atom ([H]) | 107.6
- N-H: CC(=O)NCC=NCC[NH] + hydrogen atom ([H]) | 101.3
- C-H: CC(=O)NC[C]=NCCN + hydrogen atom ([H]) | 98.6
- C-H: [CH2]C(=O)NCC=NCCN + hydrogen atom ([H]) | 98.4
- C-N: acetyl radical (C[C]=O) + [NH]CC=NCCN | 97.9
- C-H: CC(=O)NCC=NC[CH]N + hydrogen atom ([H]) | 92.9
- C-H: CC(=O)NCC=N[CH]CN + hydrogen atom ([H]) | 90.0
- C-C: methyl radical ([CH3]) + NCCN=CCN[C]=O | 88.6
- C-N: [CH2]CN=CCNC(C)=O + amino radical ([NH2]) | 87.3
- C-N: CC([NH])=O + [CH2]C=NCCN | 86.4
- C-C: [CH2]NC(C)=O + [CH]=NCCN | 86.1
- C-H: CC(=O)N[CH]C=NCCN + hydrogen atom ([H]) | 79.7
- C-N: CC(=O)NCC=[N] + [CH2]CN | 79.6
- C-C: [CH2]N=CCNC(C)=O + [CH2]N | 72.9